Conformers of CC(=O)[C@H]1CC[C@@H]2CCC[C@H]21 (computed, gas phase, atoms numbered as in the SMILES, hydrogens last, machine-learned potential, ±0.1 kcal/mol)

conformer	shape	relative energy (kcal/mol)
1	C1-C2-C4-C5 155°	0.00
2	C1-C2-C4-C5 87°	1.78
3	C1-C2-C4-C5 -50°	3.39
4	C1-C2-C4-C5 -15°	3.52